Reaction enthalpies from bond strengths, calculated (gas phase, 298.15 K, bond dissociation enthalpies in kJ/mol, from a machine-learned potential, ±2 kJ/mol)

CC(=CC(=O)O)c1ccncc1 + OO (hydrogen peroxide) -> Oc1ccncc1 + CC(O)=CC(=O)O: ΔH -295.6 kJ/mol
  broken: C-C in CC(=CC(=O)O)c1ccncc1 465.1, O-O in OO (hydrogen peroxide) 209.5
  formed: C-O in Oc1ccncc1 470.1, C-O in CC(O)=CC(=O)O 500.1

CC(=CC(C)(C)C)OC(F)(F)F + ClCl (chlorine) -> CC(=CC(C)(C)CCl)OC(F)(F)F + Cl (hydrogen chloride): ΔH -119.6 kJ/mol
  broken: C-H in CC(=CC(C)(C)C)OC(F)(F)F 427.9, Cl-Cl in ClCl (chlorine) 242.0
  formed: C-Cl in CC(=CC(C)(C)CCl)OC(F)(F)F 358.4, H-Cl in Cl (hydrogen chloride) 431.1

CC(=CC(F)F)CCl + [H][H] (hydrogen) -> C (methane) + FC(F)C=CCCl: ΔH -42.2 kJ/mol
  broken: C-C in CC(=CC(F)F)CCl 415.7, H-H in [H][H] (hydrogen) 435.4
  formed: C-H in C (methane) 438.0, C-H in FC(F)C=CCCl 455.3

CC(=CC=O)C(C)(C)C + ClCl (chlorine) -> Cl (hydrogen chloride) + CC(C)(C)C(=CC=O)CCl: ΔH -109.5 kJ/mol
  broken: H-C in CC(=CC=O)C(C)(C)C 364.5, Cl-Cl in ClCl (chlorine) 242.0
  formed: H-Cl in Cl (hydrogen chloride) 431.1, C-Cl in CC(C)(C)C(=CC=O)CCl 284.9

CC(=CC=O)c1ccc(C(F)(F)F)cc1 + O (water) -> CC(=CO)c1ccc(C(F)(F)F)cc1 + C=O (formaldehyde): ΔH 72.7 kJ/mol
  broken: C-C in CC(=CC=O)c1ccc(C(F)(F)F)cc1 401.9, O-H in O (water) 496.4
  formed: C-O in CC(=CO)c1ccc(C(F)(F)F)cc1 457.1, C-H in C=O (formaldehyde) 368.5